Reaction enthalpies from bond strengths, computed (isolated molecules, 298.15 K, bond dissociation enthalpies in kJ/mol, ±1.9 kJ/mol):

C=CCC=NCCl + O -> OCCl + C=CCC=N: ΔH 28.8 kJ/mol
  broken: C-N in C=CCC=NCCl 304.0, O-H in O 496.4
  formed: C-O in OCCl 395.7, N-H in C=CCC=N 375.9